Bond dissociation enthalpies, computed (gas phase, 298.15 K, some bonds left out, ±0.5 kcal/mol):

CCc1ccc(C(F)(F)F)s1

bond: radicals formed | bond dissociation enthalpy (kcal/mol)
C-C: methyl radical, [CH3] + [CH2]c1ccc(C(F)(F)F)s1 | 75.5
C-C: ethyl radical, [CH2]C + FC(F)(F)c1cc[c]s1 | 108.1
C-C: CCc1cc[c]s1 + F[C](F)F | 113.7
C-F: CCc1ccc([C](F)F)s1 + fluorine atom, [F] | 117.4
C-H: [CH2]Cc1ccc(C(F)(F)F)s1 + hydrogen atom, [H] | 101.8
C-H: C[CH]c1ccc(C(F)(F)F)s1 + hydrogen atom, [H] | 84.3
C-H: CCc1[c]cc(C(F)(F)F)s1 + hydrogen atom, [H] | 116.0
C-H: CCc1c[c]c(C(F)(F)F)s1 + hydrogen atom, [H] | 116.8

Cc1nnsc1C=NO

C-C: methyl radical, [CH3] + ON=Cc1[c]nns1 | 109.0
C-C: Cc1[c]snn1 + [CH]=NO | 117.7
N-O: Cc1nnsc1C=[N] + hydroxyl radical, [OH] | 65.5
C-H: [CH2]c1nnsc1C=NO + hydrogen atom, [H] | 90.3
O-H: Cc1nnsc1C=N[O] + hydrogen atom, [H] | 84.8

COC(=O)C(C)CCC(F)(F)F

C-O: methyl radical, [CH3] + CC(CCC(F)(F)F)C([O])=O | 88.5
C-O: methoxy radical, C[O] + CC([C]=O)CCC(F)(F)F | 100.9
C-C: CO[C]=O + C[CH]CCC(F)(F)F | 92.2
C-C: COC(=O)[CH]CCC(F)(F)F + methyl radical, [CH3] | 84.0
C-C: C[CH]C(=O)OC + [CH2]CC(F)(F)F | 83.0
C-C: [CH2]C(C)C(=O)OC + [CH2]C(F)(F)F | 93.7
C-C: [CH2]CC(C)C(=O)OC + F[C](F)F | 101.9
C-F: COC(=O)C(C)CC[C](F)F + fluorine atom, [F] | 127.9
C-H: [CH2]OC(=O)C(C)CCC(F)(F)F + hydrogen atom, [H] | 99.5
C-H: COC(=O)[C](C)CCC(F)(F)F + hydrogen atom, [H] | 92.0
C-H: [CH2]C(CCC(F)(F)F)C(=O)OC + hydrogen atom, [H] | 102.3
C-H: COC(=O)C(C)[CH]CC(F)(F)F + hydrogen atom, [H] | 100.7
C-H: COC(=O)C(C)C[CH]C(F)(F)F + hydrogen atom, [H] | 102.5

NC(=O)CC(=O)C=C(O)C1CO1

C-N: amino radical, [NH2] + O=[C]CC(=O)C=C(O)C1CO1 | 101.6
C-C: N[C]=O + [CH2]C(=O)C=C(O)C1CO1 | 81.9
C-C: [CH2]C(N)=O + O=[C]C=C(O)C1CO1 | 86.1
C-C: NC(=O)C[C]=O + [CH]=C(O)C1CO1 | 110.6
C-O: NC(=O)CC(=O)C=[C]C1CO1 + hydroxyl radical, [OH] | 119.8
C-C: NC(=O)CC(=O)C=[C]O + [CH]1CO1 | 108.5
N-H: [NH]C(=O)CC(=O)C=C(O)C1CO1 + hydrogen atom, [H] | 114.3
C-H: NC(=O)[CH]C(=O)C=C(O)C1CO1 + hydrogen atom, [H] | 90.6
C-H: NC(=O)CC(=O)[C]=C(O)C1CO1 + hydrogen atom, [H] | 118.3
O-H: NC(=O)CC(=O)C=C([O])C1CO1 + hydrogen atom, [H] | 98.3
C-H: NC(=O)CC(=O)C=C(O)[C]1CO1 + hydrogen atom, [H] | 96.6
C-H: NC(=O)CC(=O)C=C(O)C1[CH]O1 + hydrogen atom, [H] | 104.5

O=C(O)c1cccc(C(=O)CCO)c1

C-O: O=[C]c1cccc(C(=O)CCO)c1 + hydroxyl radical, [OH] | 110.0
C-C: O=[C]O + O=C(CCO)c1c[c]ccc1 | 106.7
C-C: O=C(O)c1c[c]ccc1 + O=[C]CCO | 99.3
C-C: O=[C]c1cccc(C(=O)O)c1 + [CH2]CO | 87.4
C-C: [CH2]C(=O)c1cccc(C(=O)O)c1 + [CH2]O | 83.6
C-O: [CH2]CC(=O)c1cccc(C(=O)O)c1 + hydroxyl radical, [OH] | 96.2
O-H: [O]C(=O)c1cccc(C(=O)CCO)c1 + hydrogen atom, [H] | 110.1
C-H: O=C(O)c1[c]ccc(C(=O)CCO)c1 + hydrogen atom, [H] | 114.1
C-H: O=C(O)c1c[c]cc(C(=O)CCO)c1 + hydrogen atom, [H] | 113.2
C-H: O=C(CCO)c1[c]ccc(C(=O)O)c1 + hydrogen atom, [H] | 112.6
C-H: O=C(O)c1cccc(C(=O)[CH]CO)c1 + hydrogen atom, [H] | 94.1
C-H: O=C(O)c1cccc(C(=O)C[CH]O)c1 + hydrogen atom, [H] | 95.2
O-H: [O]CCC(=O)c1cccc(C(=O)O)c1 + hydrogen atom, [H] | 107.6
C-H: O=C(O)c1[c]c(C(=O)CCO)ccc1 + hydrogen atom, [H] | 113.2

C[Si](C)(C)c1ccc(-c2ccccc2)[nH]1

C-Si: methyl radical, [CH3] + C[Si](C)c1ccc(-c2ccccc2)[nH]1 | 91.0
C-Si: C[Si](C)C + [c]1ccc(-c2ccccc2)[nH]1 | 113.2
C-C: C[Si](C)(C)c1cc[c][nH]1 + phenyl radical, [c]1ccccc1 | 126.0
C-H: [CH2][Si](C)(C)c1ccc(-c2ccccc2)[nH]1 + hydrogen atom, [H] | 100.8
C-H: C[Si](C)(C)c1[c]cc(-c2ccccc2)[nH]1 + hydrogen atom, [H] | 118.5
C-H: C[Si](C)(C)c1c[c]c(-c2ccccc2)[nH]1 + hydrogen atom, [H] | 118.7
C-H: C[Si](C)(C)c1ccc(-c2[c]cccc2)[nH]1 + hydrogen atom, [H] | 111.4
C-H: C[Si](C)(C)c1ccc(-c2c[c]ccc2)[nH]1 + hydrogen atom, [H] | 112.5
C-H: C[Si](C)(C)c1ccc(-c2cc[c]cc2)[nH]1 + hydrogen atom, [H] | 113.0
N-H: C[Si](C)(C)C1=CC=C(c2ccccc2)[N]1 + hydrogen atom, [H] | 90.0

N#CCC=N

C-C: [C]#N + [CH2]C=N | 108.4
C-C: [CH2]C#N + [CH]=N | 80.6
C-H: N#C[CH]C=N + hydrogen atom, [H] | 85.3
C-H: N#CC[C]=N + hydrogen atom, [H] | 97.7
N-H: [N]=CCC#N + hydrogen atom, [H] | 91.8

O=C(CCCl)N=CS

C-C: O=[C]N=CS + [CH2]CCl | 73.5
C-C: [CH2]C(=O)N=CS + [CH2]Cl | 83.0
C-Cl: [CH2]CC(=O)N=CS + chlorine atom, [Cl] | 84.1
C-N: O=[C]CCCl + [N]=CS | 78.6
C-S: [CH]=NC(=O)CCCl + sulfanyl radical, [SH] | 79.8
C-H: O=C([CH]CCl)N=CS + hydrogen atom, [H] | 93.6
C-H: O=C(C[CH]Cl)N=CS + hydrogen atom, [H] | 98.2
C-H: O=C(CCCl)N=[C]S + hydrogen atom, [H] | 97.7
S-H: O=C(CCCl)N=C[S] + hydrogen atom, [H] | 79.8